Geometry of CC(C)(C)[C@@H]1CCC(=O)N1, C8H15NO (computed, gas phase, Å, at the energy minimum)

25
CC(C)(C)[C@@H]1CCC(=O)N1 C8H15NO
C -2.111 -0.233 0.662
C -0.771 0.463 0.430
C 0.143 0.249 1.633
C -1.026 1.959 0.251
C -0.147 -0.095 -0.867
C 0.322 -1.566 -0.799
C 1.840 -1.506 -0.618
C 2.228 -0.120 -1.101
O 3.349 0.300 -1.302
N 1.074 0.584 -1.260
H -2.775 -0.096 -0.194
H -1.991 -1.303 0.830
H -2.605 0.186 1.539
H 1.119 0.709 1.475
H -0.300 0.702 2.520
H 0.290 -0.811 1.843
H -1.650 2.149 -0.625
H -0.094 2.514 0.141
H -1.543 2.360 1.124
H -0.896 0.023 -1.655
H 0.082 -2.057 -1.741
H -0.178 -2.116 -0.006
H 2.147 -1.592 0.424
H 2.381 -2.258 -1.185
H 1.114 1.553 -1.519

Rotational constants (GHz): 2.362, 0.960, 0.852